**Conformers of C=Cc1cc(C2CC2)[nH]n1, computed (isolated molecules, atoms numbered as in the SMILES, hydrogens last, from a machine-learned potential, ±0.004 eV)**

conformer  shape                                energy above the lowest (eV)
1          C1-C2-C3-C4 1°; C4-C5-C6-C7 26°      0.000
2          C1-C2-C3-C4 -179°; C4-C5-C6-C7 125°  0.048
3          C1-C2-C3-C4 180°; C4-C5-C6-C7 -35°   0.049